# Calculated bonds broken and formed (gas phase, 298.15 K, bond dissociation enthalpies in kJ/mol, machine-learned potential, ±2 kJ/mol)

C=CC(N)C(=O)NC[SiH3] + ClCl (chlorine) -> C=CC(N)(Cl)C(=O)NC[SiH3] + Cl (hydrogen chloride): ΔH -127 kJ/mol
  broken: C-H in C=CC(N)C(=O)NC[SiH3] 316, Cl-Cl in ClCl (chlorine) 242
  formed: C-Cl in C=CC(N)(Cl)C(=O)NC[SiH3] 254, H-Cl in Cl (hydrogen chloride) 431